Bonds broken and formed (computed, gas phase, 298.15 K, bond dissociation enthalpies in kJ/mol, machine-learned potential, ±2 kJ/mol)

C=COC(=O)Cc1ccc(N)cc1 + chloromethane (CCl) → methane (C) + C=COC(=O)C(Cl)c1ccc(N)cc1; broken H-C in C=COC(=O)Cc1ccc(N)cc1 339, C-Cl in chloromethane (CCl) 350; formed H-C in methane (C) 438, C-Cl in C=COC(=O)C(Cl)c1ccc(N)cc1 258; ΔH 689 - 696 = -7 kJ/mol

CCC(C)(C)SC + chlorine (ClCl) → hydrogen chloride (Cl) + CSC(C)(C)C(C)Cl; broken H-C in CCC(C)(C)SC 410, Cl-Cl in chlorine (ClCl) 242; formed H-Cl in hydrogen chloride (Cl) 431, C-Cl in CSC(C)(C)C(C)Cl 349; ΔH 652 - 780 = -128 kJ/mol

NCCC(N)CC(=O)O + chloromethane (CCl) → CC(N)CC(=O)O + NCCCl; broken C-C in NCCC(N)CC(=O)O 347, C-Cl in chloromethane (CCl) 350; formed C-C in CC(N)CC(=O)O 349, C-Cl in NCCCl 360; ΔH 697 - 709 = -12 kJ/mol